**Computed geometry of C[Si](C)(CNc1ccccn1)[C@@H]1CCCCN1, C13H23N3Si (isolated molecules, Å, at the energy minimum)**

40
C13H23N3Si
C 0.8394 -0.1899 -3.9493
H 1.7966 2.8783 0.6932
C 0.0369 -1.6080 0.5617
H -3.1911 -2.4873 -0.3284
H 2.9158 -0.5142 1.2888
H 2.6635 1.1189 -0.7661
H -3.5286 -0.0736 0.2697
C 2.5569 0.0296 2.1646
N -1.5898 0.2691 0.9372
H -0.6824 -0.8472 2.4227
N 1.7204 1.4574 -0.8226
H -2.0947 -1.4317 -1.2149
C -2.3362 -1.8163 -0.2193
C 1.1475 2.0558 0.3789
H 3.3184 0.7590 2.4461
H -2.1200 0.9862 -2.8458
C -1.0598 0.7686 -2.8918
H 0.3857 -1.2340 -0.4064
H -3.0358 -1.0323 1.6588
H 2.4726 -0.6901 2.9806
C 0.9749 0.9785 -1.8582
H -0.6228 2.2814 3.1276
C 1.6054 0.2639 -2.9028
C -2.7012 -0.6464 0.6908
H 0.8757 -2.1335 1.0253
H 0.3148 1.2454 4.2029
H 0.1945 2.5052 0.1018
C -1.1301 -2.5665 0.3363
C 0.3691 1.8667 3.3078
H 2.6719 0.0864 -2.8688
H -0.8384 -3.3766 -0.3345
H -1.4027 -3.0244 1.2928
N -0.3390 1.2152 -1.8506
H -1.3467 0.7254 0.0612
Si 0.9129 0.8639 1.8324
C -0.4008 -0.4300 1.4429
C -0.5370 0.0678 -3.9583
H 1.0556 2.6895 3.5133
H 1.3010 -0.7404 -4.7572
H -1.1727 -0.2699 -4.7620

Rotational constants (GHz): 0.545, 0.368, 0.277